**Conformers (calculated, isolated molecules, atoms numbered as in the SMILES, hydrogens last, ±0.4 kJ/mol)**

**O=S(=O)([C@H]1CN[C@@H]2CCC[C@H]2C1)[C@@H]1[C@H]2CCCC[C@@H]2CC[C@@H]1Br**

| conformer | shape | relative energy (kJ/mol) |
| --- | --- | --- |
| 1 | O1-S2-C4-C5 -67°; O1-S2-C13-C14 -54°; S2 on C4 equatorial; C8 on C7 equatorial; C10 on C11 equatorial; S2 on C13 equatorial; C15 on C14 equatorial; C18 on C19 equatorial; Br23 on C22 axial; C13 on C14 equatorial; C20 on C19 equatorial | 0.00 |
| 2 | O1-S2-C4-C5 -49°; O1-S2-C13-C14 -84°; S2 on C4 equatorial; C8 on C7 equatorial; C10 on C11 equatorial; S2 on C13 equatorial; C15 on C14 equatorial; C18 on C19 equatorial; Br23 on C22 axial; C13 on C14 equatorial; C20 on C19 equatorial | 0.17 |
| 3 | O1-S2-C4-C5 1°; O1-S2-C13-C14 165°; S2 on C4 equatorial; C8 on C7 equatorial; C10 on C11 equatorial; S2 on C13 equatorial; C15 on C14 equatorial; C18 on C19 equatorial; Br23 on C22 axial; C13 on C14 equatorial; C20 on C19 equatorial | 2.31 |
| 4 | O1-S2-C4-C5 178°; O1-S2-C13-C14 9°; S2 on C4 equatorial; C8 on C7 equatorial; C10 on C11 equatorial; S2 on C13 equatorial; C15 on C14 equatorial; C18 on C19 equatorial; Br23 on C22 axial; C13 on C14 equatorial; C20 on C19 equatorial | 13.89 |
| 5 | O1-S2-C4-C5 174°; O1-S2-C13-C14 74° | 15.80 |

**O=S(=O)([C@H]1CNc2[nH]nnc2C1)[C@H]1CCNO1**

| conformer | shape | relative energy (kJ/mol) |
| --- | --- | --- |
| 1 | O1-S2-C4-C5 -170°; O1-S2-C13-C14 64°; hydrogen bond N16-H···O3 2.25 Å | 0.00 |
| 2 | O1-S2-C4-C5 -68°; O1-S2-C13-C14 82° | 8.69 |
| 3 | O1-S2-C4-C5 -163°; O1-S2-C13-C14 80° | 12.10 |
| 4 | O1-S2-C4-C5 -163°; O1-S2-C13-C14 -45° | 16.48 |
| 5 | O1-S2-C4-C5 54°; O1-S2-C13-C14 56° | 24.14 |

**O=S(=O)([C@H]1CS1)[C@@H]1c2nncnc2[C@H]2CCCC[C@H]21**

| conformer | shape | relative energy (kJ/mol) |
| --- | --- | --- |
| 1 | O1-S2-C4-C5 -27°; O1-S2-C7-C8 179°; C13 on C14 axial; C7 on C19 equatorial | 0.00 |
| 2 | O1-S2-C4-C5 107°; O1-S2-C7-C8 48°; C13 on C14 equatorial; C7 on C19 axial | 4.75 |
| 3 | O1-S2-C4-C5 -15°; O1-S2-C7-C8 52°; C13 on C14 equatorial; C7 on C19 axial | 12.08 |
| 4 | O1-S2-C4-C5 -24°; O1-S2-C7-C8 -179° | 12.56 |
| 5 | O1-S2-C4-C5 -26°; O1-S2-C7-C8 177° | 16.45 |

**O=S(=O)([C@H]1CC[C@H]2[C@@H]1CCC[C@H]1CCCCC[C@H]12)[C@@H]1CSCN1**

| conformer | shape | relative energy (kJ/mol) |
| --- | --- | --- |
| 1 | O1-S2-C4-C5 -45°; O1-S2-C19-C20 -64° | 0.00 |
| 2 | O1-S2-C4-C5 -45°; O1-S2-C19-C20 -66° | 0.12 |
| 3 | O1-S2-C4-C5 174°; O1-S2-C19-C20 -65° | 10.90 |
| 4 | O1-S2-C4-C5 56°; O1-S2-C19-C20 37° | 19.29 |
| 5 | O1-S2-C4-C5 68°; O1-S2-C19-C20 45° | 22.59 |

**O=S(=O)([C@H]1CC[C@@H]2[C@H]3CCCCC[C@@H]3CCC[C@@H]21)[C@@H]1CSCN1**

| conformer | shape | relative energy (kJ/mol) |
| --- | --- | --- |
| 1 | O1-S2-C4-C5 174°; O1-S2-C19-C20 71° | 0.00 |
| 2 | O1-S2-C4-C5 -71°; O1-S2-C19-C20 80° | 3.46 |
| 3 | O1-S2-C4-C5 -53°; O1-S2-C19-C20 -66° | 6.33 |
| 4 | O1-S2-C4-C5 64°; O1-S2-C19-C20 -48° | 15.01 |
| 5 | O1-S2-C4-C5 -52°; O1-S2-C19-C20 29° | 16.67 |

**O=S(=O)([C@H]1CC[C@@H]2[C@@H]3CCCCC[C@H]3CCC[C@H]21)[C@@H]1CSCN1**

| conformer | shape | relative energy (kJ/mol) |
| --- | --- | --- |
| 1 | O1-S2-C4-C5 -180°; O1-S2-C19-C20 71° | 0.00 |
| 2 | O1-S2-C4-C5 -180°; O1-S2-C19-C20 64° | 4.57 |
| 3 | O1-S2-C4-C5 62°; O1-S2-C19-C20 81° | 8.37 |
| 4 | O1-S2-C4-C5 -51°; O1-S2-C19-C20 -55° | 10.28 |